A relaxed molecule: calculated positions (Å); atoms in the order of the SMILES, hydrogens last

C=C/C=C/C=C\C=C\B(O)O

atom x y z
C1 0.25 2.64 -4.27
C2 0.41 1.89 -3.17
C3 -0.63 1.67 -2.19
C4 -0.47 0.92 -1.08
C5 -1.52 0.71 -0.12
C6 -1.44 -0.05 1.00
C7 -0.28 -0.79 1.44
C8 -0.26 -1.55 2.55
B9 0.99 -2.35 3.00
O10 2.12 -2.27 2.22
O11 0.91 -3.09 4.14
H12 -0.69 3.13 -4.48
H13 1.06 2.77 -4.98
H14 1.37 1.41 -2.99
H15 -1.58 2.15 -2.37
H16 0.49 0.44 -0.92
H17 -2.46 1.21 -0.33
H18 -2.32 -0.12 1.63
H19 0.62 -0.74 0.84
H20 -1.16 -1.61 3.15
H21 2.87 -2.77 2.54
H22 1.70 -3.57 4.38

Double bonds: C1=C2, C3=C4, C5=C6, C7=C8

Angles: C1–C2–C3 124°, C2–C3–C4 124°, C3–C4–C5 123°, C4–C5–C6 126°, C5–C6–C7 126°, C6–C7–C8 124°, C7–C8–B9 123°, C8–B9–O10 118°, C8–B9–O11 118°, O10–B9–O11 124°

C3=C4 E: C2 and C5 on opposite sides
C5=C6 Z: C4 and C7 on the same side
C7=C8 E: C6 and B9 on opposite sides